Bond dissociation enthalpy by substituent, computed (isolated molecules, 298.15 K, ±0.02 eV)

substituent	molecule	product	bond dissociation enthalpy (eV)
chloro	Clc1cccc(CCBr)c1	Clc1c[c]cc(CCBr)c1 + [H]	4.898
carbamoyl	NC(=O)c1cccc(CCBr)c1	NC(=O)c1c[c]cc(CCBr)c1 + [H]	4.895
acetyl	CC(=O)c1cccc(CCBr)c1	CC(=O)c1c[c]cc(CCBr)c1 + [H]	4.897
methylthio	CSc1cccc(CCBr)c1	CSc1c[c]cc(CCBr)c1 + [H]	4.878
vinyl	C=Cc1cccc(CCBr)c1	C=Cc1c[c]cc(CCBr)c1 + [H]	4.886
hydroxymethyl	OCc1cccc(CCBr)c1	OCc1c[c]cc(CCBr)c1 + [H]	4.885
benzyl	BrCCc1cccc(Cc2ccccc2)c1	BrCCc1c[c]cc(Cc2ccccc2)c1 + [H]	4.882
hydroxy	Oc1cccc(CCBr)c1	Oc1c[c]cc(CCBr)c1 + [H]	4.890

substituent	molecule	product	bond dissociation enthalpy (eV)
2-hydroxyethyl	O=C(CCO)CCC(=O)C(=O)O	[CH2]CC(=O)CCO + O=[C]C(=O)O	3.872
formyl	O=CC(=O)CCC(=O)C(=O)O	[CH2]CC(=O)C=O + O=[C]C(=O)O	3.843
carboxy	O=C(O)C(=O)CCC(=O)C(=O)O	O=[C]C(=O)O + [CH2]CC(=O)C(=O)O	3.762
methylsulfonyl	CS(=O)(=O)C(=O)CCC(=O)C(=O)O	[CH2]CC(=O)S(C)(=O)=O + O=[C]C(=O)O	3.822
acetoxy	CC(=O)OC(=O)CCC(=O)C(=O)O	[CH2]CC(=O)OC(C)=O + O=[C]C(=O)O	3.851
isopropenyl	C=C(C)C(=O)CCC(=O)C(=O)O	[CH2]CC(=O)C(=C)C + O=[C]C(=O)O	3.889
cyano	N#CC(=O)CCC(=O)C(=O)O	[CH2]CC(=O)C#N + O=[C]C(=O)O	3.815
H	O=CCCC(=O)C(=O)O	[CH2]CC=O + O=[C]C(=O)O	3.852